**Electron affinities of radicals (computed, isolated molecules, 298.15 K, machine-learned potential, ±2 kJ/mol)**

radical	anion	electron affinity (kJ/mol)
C=CC1=C[N]c2ccccc21	C=Cc1c[n-]c2ccccc12	235.7
CSc1ncc(C([NH])=O)cn1	CSc1ncc(C([NH-])=O)cn1	335.3